Geometry and vibrations (computed, isolated molecules, Å, at the energy minimum)

COC(=O)c1csc(OC(C)=O)n1, C7H7NO4S

20
C7H7NO4S
C -3.22 -1.60 -2.03
O -2.19 -0.97 -1.25
C -1.69 0.13 -1.81
O -2.05 0.59 -2.87
C -0.62 0.75 -0.99
C -0.00 1.90 -1.38
S 1.17 2.35 -0.23
C 0.73 0.95 0.69
O 1.32 0.71 1.89
C 2.45 -0.08 1.85
C 2.92 -0.37 3.24
O 2.95 -0.45 0.83
N -0.20 0.21 0.20
H -3.53 -2.46 -1.44
H -4.05 -0.92 -2.18
H -2.82 -1.91 -2.99
H -0.20 2.47 -2.28
H 3.84 -0.94 3.20
H 2.15 -0.95 3.76
H 3.06 0.56 3.78

Vibrational wavenumbers, cm⁻¹: 23, 48, 56, 86, 94, 123, 138, 156, 220, 303, 311, 316, 351, 389, 502, 539, 574, 586, 623, 687, 765, 784, 792, 826, 872, 894, 945, 1023, 1035, 1071, 1119, 1186, 1209, 1220, 1239, 1291, 1378, 1410, 1476, 1480, 1486, 1497, 1507, 1541, 1560, 1775, 1849, 3067, 3070, 3146, 3150, 3185, 3188, 3268
Zero-point energy: 87.8 kcal/mol
Entropy at 298.15 K (vibrations below 60 cm^-1 counted as 60): 484.9 J/(mol K)
Rotational constants (GHz): 1.387, 0.387, 0.324

COC(=O)c1csc(S(C)(=O)=O)n1, C6H7NO4S2

20
C6H7NO4S2
C -2.24 2.22 2.18
O -1.33 1.42 1.40
C -1.13 0.20 1.88
O -1.65 -0.24 2.88
C -0.19 -0.59 1.05
C 0.13 -1.89 1.36
S 1.21 -2.52 0.21
C 1.18 -1.00 -0.59
S 2.16 -0.73 -2.04
C 0.99 -0.05 -3.16
O 3.14 0.27 -1.75
O 2.56 -2.03 -2.47
N 0.41 -0.09 -0.07
H -1.85 2.36 3.18
H -2.31 3.16 1.65
H -3.21 1.73 2.23
H -0.23 -2.46 2.20
H 1.55 0.16 -4.07
H 0.59 0.86 -2.73
H 0.22 -0.79 -3.35

Vibrational wavenumbers, cm⁻¹: 26, 51, 83, 87, 133, 158, 170, 206, 228, 257, 290, 303, 322, 361, 386, 486, 515, 550, 558, 638, 682, 774, 778, 796, 837, 875, 931, 980, 981, 1026, 1089, 1132, 1186, 1193, 1221, 1292, 1352, 1361, 1392, 1455, 1461, 1466, 1485, 1497, 1507, 1539, 1779, 3063, 3068, 3151, 3170, 3184, 3187, 3263
Zero-point energy: 85.7 kcal/mol
Entropy at 298.15 K (vibrations below 60 cm^-1 counted as 60): 483.3 J/(mol K)
Rotational constants (GHz): 1.261, 0.364, 0.302

COC(=O)c1csc(SC)n1, C6H7NO2S2

18
C6H7NO2S2
C 2.31 0.25 2.34
O 1.32 0.15 1.31
C 0.07 0.10 1.76
O -0.24 0.14 2.93
C -0.93 -0.02 0.67
C -2.26 -0.08 0.93
S -3.13 -0.21 -0.54
C -1.61 -0.17 -1.40
S -1.60 -0.26 -3.14
C 0.17 -0.17 -3.41
N -0.56 -0.06 -0.65
H 2.16 1.16 2.92
H 3.26 0.28 1.83
H 2.25 -0.60 3.01
H -2.75 -0.06 1.89
H 0.67 -1.00 -2.93
H 0.56 0.77 -3.03
H 0.31 -0.22 -4.49

Vibrational wavenumbers, cm⁻¹: 44, 62, 96, 101, 151, 160, 194, 200, 249, 303, 328, 345, 414, 527, 536, 624, 677, 737, 759, 788, 821, 866, 926, 985, 994, 1027, 1065, 1122, 1185, 1220, 1281, 1357, 1368, 1463, 1464, 1478, 1485, 1496, 1507, 1552, 1773, 3064, 3066, 3148, 3165, 3170, 3182, 3267
Zero-point energy: 79.8 kcal/mol
Entropy at 298.15 K (vibrations below 60 cm^-1 counted as 60): 454.7 J/(mol K)
Rotational constants (GHz): 1.442, 0.518, 0.383

COC(=O)c1nc(C(=O)O)cs1, C6H5NO4S

17
C6H5NO4S
C 1.07 3.12 -1.20
O 0.50 1.93 -0.64
C 1.18 0.82 -0.91
O 2.19 0.77 -1.57
C 0.56 -0.38 -0.31
N -0.53 -0.42 0.41
C -0.79 -1.71 0.79
C -1.99 -1.99 1.62
O -2.28 -3.09 2.00
O -2.71 -0.90 1.92
C 0.11 -2.65 0.36
S 1.32 -1.91 -0.56
H 1.10 3.05 -2.28
H 2.07 3.27 -0.81
H 0.41 3.93 -0.88
H -2.28 -0.14 1.51
H 0.08 -3.71 0.55

Vibrational wavenumbers, cm⁻¹: 51, 75, 92, 111, 149, 171, 203, 248, 304, 327, 375, 439, 499, 559, 623, 670, 681, 744, 771, 778, 825, 836, 881, 948, 982, 1108, 1141, 1185, 1225, 1230, 1343, 1350, 1388, 1476, 1498, 1506, 1515, 1551, 1778, 1838, 3071, 3156, 3192, 3265, 3692
Zero-point energy: 71.3 kcal/mol
Entropy at 298.15 K (vibrations below 60 cm^-1 counted as 60): 443.0 J/(mol K)
Rotational constants (GHz): 1.582, 0.502, 0.382